Molecules relaxed and distorted, computed positions (Å). Atoms in the order of the SMILES, hydrogens last

C=C(CO/C=C\Br)c1ccc([N+](=O)[O-])cc1

Relaxed:
{"atoms": ["C", "C", "C", "O", "C", "C", "Br", "C", "C", "C", "C", "N", "O", "O", "C", "C", "H", "H", "H", "H", "H", "H", "H", "H", "H", "H"],
 "positions": [[-2.24, 1.01, 1.04], [-1.54, 0.3, 0.15], [-2.02, 0.21, -1.27], [-1.16, 0.9, -2.19], [-1.14, 2.24, -2.05], [-0.16, 3.0, -2.52], [1.35, 2.27, -3.36], [-0.31, -0.43, 0.53], [-0.19, -0.99, 1.81], [0.96, -1.66, 2.19], [2.0, -1.77, 1.27], [3.22, -2.48, 1.67], [4.13, -2.55, 0.85], [3.26, -2.95, 2.8], [1.91, -1.24, 0.0], [0.75, -0.57, -0.37], [-1.92, 1.12, 2.07], [-3.16, 1.51, 0.75], [-2.03, -0.82, -1.62], [-3.03, 0.62, -1.35], [-1.99, 2.7, -1.55], [-0.18, 4.07, -2.45], [-1.01, -0.92, 2.5], [1.07, -2.1, 3.17], [2.74, -1.34, -0.68], [0.69, -0.14, -1.36]]}

10.49 eV higher:
{"atoms": ["C", "C", "C", "O", "C", "C", "Br", "C", "C", "C", "C", "N", "O", "O", "C", "C", "H", "H", "H", "H", "H", "H", "H", "H", "H", "H"],
 "positions": [[-2.32, 0.92, 1.05], [-1.6, 0.48, 0.04], [-2.09, 0.18, -1.33], [-1.2, 0.83, -2.08], [-1.0, 2.33, -1.97], [-0.1, 3.09, -2.56], [1.22, 2.26, -3.56], [-0.29, -0.66, 0.59], [-0.31, -1.06, 1.72], [0.97, -1.71, 2.34], [2.02, -1.64, 1.32], [3.06, -2.49, 1.55], [4.02, -2.52, 0.84], [3.14, -2.99, 2.79], [1.99, -1.23, 0.12], [0.79, -0.59, -0.46], [-2.04, 1.23, 1.97], [-3.14, 1.37, 0.84], [-2.04, -0.83, -1.66], [-2.86, 0.53, -1.45], [-1.89, 2.78, -1.61], [-0.2, 4.25, -2.39], [-1.09, -0.86, 2.43], [0.89, -2.09, 3.11], [2.89, -1.27, -0.74], [0.64, -0.18, -1.47]]}

C=C(C)C(=O)C(=O)S

2.67 eV higher:
{"atoms": ["C", "C", "C", "C", "O", "C", "O", "S", "H", "H", "H", "H", "H", "H"],
 "positions": [[-1.21, -0.77, -0.93], [-0.75, -0.18, 0.25], [-1.37, -0.49, 1.61], [0.73, 0.23, 0.29], [1.21, 0.53, 1.19], [1.37, 0.69, -1.08], [0.98, 0.81, -2.26], [3.22, 1.06, -0.61], [-2.14, -1.23, -0.89], [-0.79, -0.51, -1.85], [-2.38, -0.94, 1.56], [-0.75, -0.92, 2.2], [-1.35, 0.54, 2.12], [3.49, 1.25, -1.96]]}

Relaxed:
{"atoms": ["C", "C", "C", "C", "O", "C", "O", "S", "H", "H", "H", "H", "H", "H"],
 "positions": [[-1.27, -0.68, -0.9], [-0.7, -0.28, 0.24], [-1.35, -0.44, 1.58], [0.66, 0.31, 0.28], [1.22, 0.54, 1.33], [1.45, 0.67, -1.0], [0.99, 0.73, -2.11], [3.13, 1.03, -0.58], [-2.25, -1.14, -0.88], [-0.79, -0.56, -1.86], [-2.33, -0.9, 1.47], [-0.73, -1.04, 2.24], [-1.47, 0.53, 2.06], [3.44, 1.23, -1.87]]}